Proton affinities of C#CC(=CC=C)C(=O)CCO (calculated, gas phase, 298.15 K, ±0.5 kcal/mol)

ion formed: atom | proton affinity (kcal/mol)
C#CC(=CC=C)C(=[OH+])CCO: O | 213.9